Calculated geometry (gas phase, Å, at the energy minimum)

COC/C=C(\O)Cc1cccs1, C9H12O2S:

24
COC/C=C(\O)Cc1cccs1 C9H12O2S
C 2.306 -1.398 2.219
O 2.875 -1.096 0.956
C 2.414 0.157 0.447
C 0.977 0.134 0.012
C 0.396 -0.937 -0.541
O 1.028 -2.126 -0.730
C -1.021 -1.015 -1.032
C -1.823 0.232 -0.855
C -2.001 1.254 -1.746
C -2.797 2.314 -1.230
C -3.211 2.077 0.049
S -2.635 0.570 0.623
H 1.221 -1.505 2.150
H 2.542 -0.611 2.939
H 2.746 -2.334 2.549
H 3.078 0.377 -0.391
H 2.568 0.931 1.205
H 0.389 1.032 0.132
H 1.889 -2.069 -0.284
H -1.500 -1.860 -0.533
H -0.989 -1.272 -2.093
H -1.573 1.243 -2.738
H -3.053 3.205 -1.783
H -3.826 2.699 0.676

Rotational constants (GHz): 1.695, 0.411, 0.392

COc1nc(OC(F)(F)F)n(/C=N\O)n1, C5H5F3N4O3:

20
COc1nc(OC(F)(F)F)n(/C=N\O)n1 C5H5F3N4O3
C 2.634 -2.086 0.235
O 2.414 -0.692 0.470
C 1.183 -0.280 0.240
N 0.868 1.032 0.431
C -0.394 1.042 0.112
O -1.253 2.077 0.107
C -0.780 3.311 0.498
F 0.183 3.735 -0.294
F -0.345 3.292 1.741
F -1.806 4.130 0.410
N -0.855 -0.168 -0.255
C -2.152 -0.522 -0.657
N -2.585 -1.669 -1.008
O -1.725 -2.738 -1.016
N 0.201 -1.057 -0.171
H 1.992 -2.683 0.879
H 3.677 -2.258 0.473
H 2.435 -2.329 -0.806
H -2.850 0.299 -0.661
H -0.842 -2.436 -0.728

Rotational constants (GHz): 0.874, 0.403, 0.290

C=C[C@@H]1C[C@@H](C#N)OC1=O, C7H7NO2:

17
C=C[C@@H]1C[C@@H](C#N)OC1=O C7H7NO2
C -2.319 0.805 0.982
C -1.868 -0.064 0.081
C -0.430 -0.434 -0.095
C 0.619 0.461 0.547
C 1.831 0.201 -0.352
C 2.592 -0.979 0.094
N 3.163 -1.907 0.482
O 1.296 -0.036 -1.655
C -0.013 -0.431 -1.559
O -0.658 -0.714 -2.518
H -1.660 1.318 1.668
H -3.374 1.021 1.059
H -2.554 -0.564 -0.591
H -0.283 -1.469 0.238
H 0.822 0.237 1.590
H 0.329 1.506 0.451
H 2.505 1.049 -0.422

Rotational constants (GHz): 2.206, 1.027, 0.811

C#C[C@@]1(NO)CN(C(C)=O)c2c1ccnc2B(O)OC(C)=O, C13H14BN3O5:

36
C#C[C@@]1(NO)CN(C(C)=O)c2c1ccnc2B(O)OC(C)=O C13H14BN3O5
C -0.887 4.773 1.240
C -1.116 3.594 1.147
C -1.381 2.162 1.023
N -2.577 1.825 1.814
O -3.726 2.343 1.136
C -1.493 1.729 -0.468
N -0.859 0.404 -0.499
C -0.750 -0.412 -1.551
C -1.516 -0.074 -2.790
O -0.027 -1.426 -1.515
C -0.076 0.227 0.656
C -0.273 1.269 1.541
C 0.448 1.270 2.716
C 1.331 0.200 2.900
N 1.491 -0.817 2.047
C 0.779 -0.835 0.903
B 0.839 -2.072 -0.106
O 0.098 -3.166 0.283
O 2.149 -2.247 -0.694
C 2.486 -3.346 -1.361
C 3.921 -3.316 -1.798
O 1.735 -4.271 -1.591
H -0.681 5.811 1.329
H -2.699 0.816 1.767
H -4.047 3.011 1.746
H -0.940 2.420 -1.103
H -2.532 1.695 -0.780
H -1.191 0.888 -3.187
H -2.580 -0.004 -2.572
H -1.342 -0.850 -3.526
H 0.345 2.048 3.458
H 1.937 0.158 3.796
H 0.315 -3.913 -0.287
H 4.557 -3.288 -0.915
H 4.146 -4.194 -2.393
H 4.113 -2.409 -2.367

Rotational constants (GHz): 0.572, 0.181, 0.159

CC(=O)Nc1ccc([N+](=O)[O-])cn1, C7H7N3O3:

20
CC(=O)Nc1ccc([N+](=O)[O-])cn1 C7H7N3O3
C 2.705 -2.177 -1.810
C 2.127 -1.031 -1.020
O 2.816 -0.151 -0.549
N 0.760 -1.091 -0.860
C -0.069 -0.225 -0.157
C 0.393 0.901 0.536
C -0.543 1.676 1.192
C -1.875 1.297 1.127
N -2.893 2.090 1.807
O -4.054 1.713 1.723
O -2.521 3.081 2.417
C -2.247 0.166 0.419
N -1.354 -0.587 -0.216
H 3.052 -2.938 -1.113
H 3.560 -1.812 -2.369
H 1.984 -2.629 -2.488
H 0.260 -1.849 -1.293
H 1.442 1.139 0.543
H -0.260 2.558 1.745
H -3.283 -0.132 0.367

Rotational constants (GHz): 2.889, 0.360, 0.321